Reaction thermochemistry, calculated (gas phase, 298.15 K, ±0.6 kcal/mol)

reaction,type,ΔH (kcal/mol),Gibbs energy of reaction (kcal/mol),log10 K
NC(SCCl)C(=O)O + hydrogen chloride (Cl) = CSC(N)C(=O)O + chlorine (ClCl),reverse of the chlorination of a saturated carbon,25.8,24.4,-17.9
CN(C)NC(C(=O)O)S(C)=O + water (O) = CSC(NN(C)C)C(=O)O + hydrogen peroxide (OO),reverse of the oxidation of the sulfur atom with hydrogen peroxide,56.4,53.8,-39.5